Enthalpies of isomers of C13H22N2O3 (computed, gas phase, 298.15 K, ±0.3 kcal/mol)

| isomer | relative enthalpy (kcal/mol) |
| --- | --- |
| C(=C/[C@]12CCCN[C@H]1NCOC2)/[C@H]1CCOCO1 | 8.6 |
| C(=C/[C@]12CCCN[C@@H]1NCOC2)/[C@@H]1CCOCO1 | 0.0 |
| C(=C/[C@]12CCCN[C@@H]1NCOC2)/[C@H]1CCOCO1 | 5.9 |